Computed enthalpies of isomers (isolated molecules, 298.15 K):

C5H11NS2 (±0.4 kcal/mol)

isomer,ΔH relative to the lowest isomer listed (kcal/mol)
S[C@H]1CCC[C@@H](S)N1,0.0
CS[C@H]1CS[C@@H](C)N1,4.0
CS[C@H]1NCCCS1,8.4
C=C(C)CSSCN,10.3
SC1CCN(S)CC1,10.7
C=CCCSSCN,14.0
CN(C)[C@H]1CSCS1,14.2
C/N=C(/CSC)SC,14.5
CS[C@H]1CCN(S)C1,18.3
CSC/C=N/CSC,18.5

C8H13NO2 (±0.2 kcal/mol)

isomer,ΔH relative to the lowest isomer listed (kcal/mol)
CO[C@H]1C=CCC[C@@H]1C(N)=O,0.0
CO[C@H]1C=CCC[C@H]1C(N)=O,0.3

C3H8N2O (±0.16 kcal/mol)

isomer,ΔH relative to the lowest isomer listed (kcal/mol)
NC/N=C/CO,0.0
NC/N=C\CO,6.2

C7H12FN (±0.4 kcal/mol)

isomer,ΔH relative to the lowest isomer listed (kcal/mol)
C=C[C@H](C)N/C=C/CF,0.0
C=C/C=C/N(C)CCF,2.8
FC/C=N/CC1CCC1,5.4
C=CCN(C)/C=C/CF,6.9

C8H11FO3 (±0.2 kcal/mol)

isomer,ΔH relative to the lowest isomer listed (kcal/mol)
COC(=O)[C@H]1C[C@H](F)CCC1=O,0.0
COC(=O)[C@H]1C[C@@H](F)CCC1=O,1.5

C13H13NO2S (±0.7 kcal/mol)

isomer,ΔH relative to the lowest isomer listed (kcal/mol)
CS(=O)(=O)c1cccc(-c2ccc(N)cc2)c1,0.0
Cc1ccccc1S(=O)(=O)Nc1ccccc1,4.4
c1cc(CO[C@H]2OCCS2)c2cccnc2c1,13.5
Nc1ccc(COC(=S)Cc2ccco2)cc1,22.8

C6H7N3 (±0.19 kcal/mol)

isomer,ΔH relative to the lowest isomer listed (kcal/mol)
CN(/C=C/C#N)CC#N,0.0
CN(/C=C\C#N)CC#N,1.1

C14H17NO (±0.3 kcal/mol)

isomer,ΔH relative to the lowest isomer listed (kcal/mol)
C=CO[C@H](/C=C/C1CC1)c1ccc(N)cc1,0.0
C=CO[C@H](/C=C\C1CC1)c1ccc(N)cc1,0.8